Calculated conformers of O=C(O)c1ccnc(CO[C@@]2(F)CNC[C@H]2/C=N/O)n1 (gas phase, atoms numbered as in the SMILES, hydrogens last, ±0.1 kcal/mol):

{"conformer": "1", "shape": "O1-C2-O3-H21 -180°; O1-C2-C4-C5 0°; N7-C8-C9-O10 171°; C8-C9-O10-C11 172°; C9-O10-C11-F12 59°; hydrogen bond O3-H···N20 1.97 Å", "energy_above_the_lowest_kcal_per_mol": 0.00}
{"conformer": "2", "shape": "O1-C2-O3-H21 -180°; O1-C2-C4-C5 -1°; N7-C8-C9-O10 65°; C8-C9-O10-C11 70°; C9-O10-C11-F12 -71°; hydrogen bond O3-H···N20 2.00 Å", "energy_above_the_lowest_kcal_per_mol": 1.15}
{"conformer": "3", "shape": "O1-C2-O3-H21 180°; O1-C2-C4-C5 0°; N7-C8-C9-O10 57°; C8-C9-O10-C11 76°; C9-O10-C11-F12 -66°; hydrogen bond O3-H···N20 2.00 Å", "energy_above_the_lowest_kcal_per_mol": 1.27}
{"conformer": "4", "shape": "O1-C2-O3-H21 -180°; O1-C2-C4-C5 -1°; N7-C8-C9-O10 66°; C8-C9-O10-C11 71°; C9-O10-C11-F12 -69°; hydrogen bond O3-H···N20 2.00 Å", "energy_above_the_lowest_kcal_per_mol": 1.31}
{"conformer": "5", "shape": "O1-C2-O3-H21 180°; O1-C2-C4-C5 0°; N7-C8-C9-O10 63°; C8-C9-O10-C11 88°; C9-O10-C11-F12 51°; hydrogen bond O3-H···N20 2.00 Å", "energy_above_the_lowest_kcal_per_mol": 2.76}